Computed heats of reaction (gas phase, 298.15 K, ±0.8 kcal/mol)

| reaction | type | ΔH (kcal/mol) | ΔG (kcal/mol) |
| --- | --- | --- | --- |
| CS(=O)(=O)c1ncc([N+](=O)[O-])cn1 + water, O ⇌ CS(=O)(=O)c1ncccn1 + nitric acid, O[N+](=O)[O-] | reverse of the nitration of the aromatic ring with nitric acid | 23.9 | 22.7 |
| O=S(=O)(CCl)c1ncccn1 + hydrogen chloride, Cl ⇌ CS(=O)(=O)c1ncccn1 + chlorine, ClCl | reverse of the chlorination of a saturated carbon | 22.6 | 22.0 |
| O=S(CCl)c1ccncn1 + hydrogen chloride, Cl ⇌ CS(=O)c1ccncn1 + chlorine, ClCl | reverse of the chlorination of a saturated carbon | 24.3 | 23.7 |
| CS(=O)c1ncncc1[N+](=O)[O-] + water, O ⇌ CS(=O)c1ccncn1 + nitric acid, O[N+](=O)[O-] | reverse of the nitration of the aromatic ring with nitric acid | 17.5 | 16.1 |
| CS(=O)c1nccc(-c2cc([N+](=O)[O-])cs2)n1 + water, O ⇌ CS(=O)c1nccc(-c2cccs2)n1 + nitric acid, O[N+](=O)[O-] | reverse of the nitration of the aromatic ring with nitric acid | 28.4 | 26.8 |
| O=S(CCl)c1nccc(-c2cccs2)n1 + hydrogen chloride, Cl ⇌ CS(=O)c1nccc(-c2cccs2)n1 + chlorine, ClCl | reverse of the chlorination of a saturated carbon | 24.7 | 23.9 |
| CS(=O)c1ncc([N+](=O)[O-])cn1 + water, O ⇌ CS(=O)c1ncccn1 + nitric acid, O[N+](=O)[O-] | reverse of the nitration of the aromatic ring with nitric acid | 24.8 | 23.6 |
| CS(=O)c1nccc([N+](=O)[O-])n1 + water, O ⇌ CS(=O)c1ncccn1 + nitric acid, O[N+](=O)[O-] | reverse of the nitration of the aromatic ring with nitric acid | 25.4 | 24.1 |
| CSc1cc(Cl)nc(-c2ccc(Cl)cc2)n1 + hydrogen chloride, Cl ⇌ CSc1ccnc(-c2ccc(Cl)cc2)n1 + chlorine, ClCl | reverse of the chlorination of the aromatic ring | 30.7 | 30.2 |
| ClCSc1ccnc(-c2ccc(Cl)cc2)n1 + hydrogen chloride, Cl ⇌ CSc1ccnc(-c2ccc(Cl)cc2)n1 + chlorine, ClCl | reverse of the chlorination of a saturated carbon | 25.7 | 24.6 |
| CSc1nc(C#N)ncc1Cl + hydrogen chloride, Cl ⇌ CSc1ccnc(C#N)n1 + chlorine, ClCl | reverse of the chlorination of the aromatic ring | 27.3 | 26.6 |
| CSc1nc(C#N)ncc1[N+](=O)[O-] + water, O ⇌ CSc1ccnc(C#N)n1 + nitric acid, O[N+](=O)[O-] | reverse of the nitration of the aromatic ring with nitric acid | 22.9 | 21.0 |
| CS(=O)c1ccnc(C(F)(F)F)n1 + water, O ⇌ CSc1ccnc(C(F)(F)F)n1 + hydrogen peroxide, OO | reverse of the oxidation of the sulfur atom with hydrogen peroxide | 45.7 | 44.3 |
| CSc1nc(C(F)(F)F)ncc1Cl + hydrogen chloride, Cl ⇌ CSc1ccnc(C(F)(F)F)n1 + chlorine, ClCl | reverse of the chlorination of the aromatic ring | 27.4 | 26.7 |
| CS(=O)c1ccnc(C(N)=O)n1 + water, O ⇌ CSc1ccnc(C(N)=O)n1 + hydrogen peroxide, OO | reverse of the oxidation of the sulfur atom with hydrogen peroxide | 46.1 | 44.5 |
| CSc1cc([N+](=O)[O-])nc(C(N)=O)n1 + water, O ⇌ CSc1ccnc(C(N)=O)n1 + nitric acid, O[N+](=O)[O-] | reverse of the nitration of the aromatic ring with nitric acid | 26.5 | 25.0 |